## Calculated reaction enthalpies from bond strengths (gas phase, 298.15 K, bond dissociation enthalpies in kJ/mol, ±2 kJ/mol)

FC(F)c1c[nH]nn1 + Cl (hydrogen chloride) -> FC(F)Cl + c1c[nH]nn1: ΔH 39.4 kJ/mol
  broken: C-C in FC(F)c1c[nH]nn1 471.1, Cl-H in Cl (hydrogen chloride) 431.1
  formed: C-Cl in FC(F)Cl 360.9, C-H in c1c[nH]nn1 501.9

C=Cc1ccc(CC)nc1 + ClCl (chlorine) -> C=Cc1cnc(CC)cc1Cl + Cl (hydrogen chloride): ΔH -122.7 kJ/mol
  broken: C-H in C=Cc1ccc(CC)nc1 464.4, Cl-Cl in ClCl (chlorine) 242.0
  formed: C-Cl in C=Cc1cnc(CC)cc1Cl 398.0, H-Cl in Cl (hydrogen chloride) 431.1